Bond strengths of FCCc1ccccc1, calculated (gas phase, 298.15 K, ±2 kJ/mol):

bond: radicals formed, bond dissociation enthalpy (kJ/mol)
C-F: [F] + [CH2]Cc1ccccc1, 475
C-H: FCCc1cc[c]cc1 + [H], 473
C-H: FCCc1c[c]ccc1 + [H], 471
C-H: FCCc1[c]cccc1 + [H], 471
C-C: [CH2]CF + [c]1ccccc1, 433
C-H: F[CH]Cc1ccccc1 + [H], 418
C-H: FC[CH]c1ccccc1 + [H], 376
C-C: [CH2]F + [CH2]c1ccccc1, 335